Computed proton affinities (isolated molecules, 298.15 K, from a machine-learned potential, ±2 kJ/mol):

C#CC=CC1CC1OC:

ion formed: atom; proton affinity (kJ/mol)
C#CC=CC1CC1[OH+]C: O; 839

C#CCC1CC1C=CO:

C#CCC1CC1C=C[OH2+]: O; 797

C=CC1CC1C(C)=O:

C=CC1CC1C(C)=[OH+]: O; 867